# Calculated geometry (gas phase, Å, at the energy minimum)

## N[C@@]12C[C@@H](Br)[C@H](C(=O)NC3(S)CCCC3)[C@@H]1[C@](N)(F)S[C@H]2CO, C14H23BrFN3O2S2

Rotational constants (GHz): 0.295, 0.122, 0.095

46
C14H23BrFN3O2S2
H -1.7814 0.0959 1.5787
C -0.9244 -0.0873 -0.4194
C 4.2084 2.6901 -1.0822
O -3.4517 -2.9817 3.9676
H 3.0476 0.4930 -3.5799
H 1.2627 3.3057 -0.5829
H 0.4996 0.5422 -2.4046
N -3.6648 -1.0741 0.2484
H 2.9700 1.3166 0.0521
H -1.7284 0.5904 -0.7221
H 3.2350 4.5447 -0.4272
O 0.6820 1.3424 0.6329
C -2.5510 -2.6726 1.7343
H 0.0793 -1.6255 -1.6077
H 1.2693 3.7660 -2.2874
C 0.3232 0.7813 -0.3950
H -1.0529 -3.1798 -0.3629
H -2.4904 -2.8407 -1.3339
C 3.2400 3.8818 -1.2898
F 0.8162 -1.6981 0.8148
H -2.9392 -3.6440 1.4195
H -4.4636 -2.0454 2.5055
H -4.3608 -1.7808 0.0378
N 0.2665 -0.5631 2.7785
H 4.8741 2.5986 -1.9382
S -0.8619 -2.9600 2.3426
H 0.9550 -1.0524 3.3321
S 2.4809 1.7065 -3.6036
C 3.3190 1.4516 -0.9710
C -1.3441 -0.6647 0.9380
H 4.8285 2.8154 -0.1971
C -3.4352 -2.1195 2.8498
C 1.8432 3.2733 -1.5027
N 0.9473 0.9222 -1.5851
H -3.5857 -0.5151 -0.5937
H 0.6465 0.2975 2.3977
H 3.8027 0.5312 -1.2956
C -0.2248 -1.3604 1.7303
C -2.3869 -1.7236 0.5462
H -2.5523 -3.0170 4.3074
C 2.0965 1.7930 -1.8245
H -3.0997 -1.1160 3.1236
C -0.9261 -1.2947 -1.3752
C -1.7409 -2.3971 -0.6822
Br -1.6721 -0.7995 -3.1236
H 3.5448 4.4734 -2.1504

## N[C@@]12C[C@@H](Br)[C@H](C(=O)NC3(S)CCCC3)[C@H]1[C@](N)(F)S[C@H]2CO, C14H23BrFN3O2S2

Rotational constants (GHz): 0.263, 0.128, 0.096

46
C14H23BrFN3O2S2
O 0.9669 -0.1643 2.3083
C 4.3262 -3.0213 1.2933
H 2.9088 -1.9219 2.5849
Br -2.9594 -1.0484 2.4513
C -0.3896 0.9789 -1.6700
S -1.2081 2.4479 -2.4720
H 3.1827 0.4410 1.7348
H -3.6062 4.1377 -2.1663
H -0.3409 -0.2904 -3.2242
O -4.6641 3.3085 -0.5738
F 0.9692 1.1828 -1.7618
C -3.6973 3.2027 -1.6094
N -0.6384 -0.2976 -2.2558
H 5.1135 -2.4377 1.7648
H -0.2728 1.8906 0.2093
H -1.2763 -0.9811 0.2230
N -3.1596 0.4851 -0.8531
C -0.8582 1.0784 -0.2334
H -2.1237 2.5151 1.6960
H 0.8747 -1.2081 -0.6455
H 4.5800 -3.9323 -0.6976
H -3.2504 -0.3078 -0.2256
H -1.1897 0.6330 2.7275
C 3.1766 -2.2718 -0.7468
C -2.3409 2.7873 -1.0658
H -3.6178 1.5793 1.5554
C -2.5641 1.6007 1.2922
H 2.4174 -3.0207 -0.9845
C -1.7756 0.3875 1.8484
C 4.4611 -2.9484 -0.2484
S 3.6878 0.0440 0.5600
H -4.4944 4.1075 -0.0719
C 2.6629 -1.4763 0.4537
H 5.3327 -2.3586 -0.5245
H 2.1813 -3.1947 1.6051
C 0.5428 -0.4849 1.2086
C -2.3223 1.5142 -0.2186
H -1.9184 3.6008 -0.4714
H 3.3227 -1.6470 -1.6277
C -0.8480 -0.1136 0.7241
H -4.1016 0.8498 -0.9382
H -1.6431 -0.4515 -2.2317
N 1.2559 -1.1787 0.2925
C 2.9541 -2.4220 1.6219
H -4.0638 2.4476 -2.3012
H 4.4076 -4.0413 1.6640

## N[C@@]1(N(C#C[C@@H]2CCCCCO2)Cn2cccn2)CCOC1, C16H24N4O2

Rotational constants (GHz): 0.415, 0.166, 0.129

46
C16H24N4O2
C -0.4229 2.5088 1.6085
N -0.7558 1.0991 1.6749
H -1.8197 -0.9871 -4.7242
O 0.2345 -0.2785 -2.6799
H -2.2946 -2.8025 -3.3305
H 3.7351 2.8132 -0.3819
H -0.4891 -1.0371 -5.8522
H -1.0591 2.9597 0.8507
H -1.2285 1.5339 4.1085
H -0.6047 2.9756 2.5715
O -0.4753 -0.1346 5.0435
C -0.9187 -0.6672 -1.9362
H 0.9930 0.1090 -4.4751
C -0.1205 0.2774 2.7383
C 3.0072 3.1756 1.7023
C 1.5989 2.6108 0.1061
N 1.2794 -0.0264 2.5454
H 0.0489 -2.4678 -1.4047
C -0.8663 -0.0222 -0.6249
C 2.9350 2.8550 0.3341
C -0.8816 -1.0342 2.9158
H 1.8486 0.8090 2.5985
H 3.8695 3.4417 2.2892
C -1.2392 -2.9403 -3.0757
C -0.3206 0.9250 4.1113
N 1.8106 3.1299 2.2820
H -1.6693 -2.4596 -1.0236
H 0.6625 -2.6042 -4.0533
C -0.0026 -0.0198 -4.0535
C -0.4020 -2.5366 -4.2895
C -0.7392 -1.1335 -4.7939
H -0.5419 0.9273 -4.1681
N 0.9622 2.7969 1.2867
H -0.5670 -1.7912 2.1998
H 0.4429 -1.8716 4.4026
H 0.5307 1.5447 4.3939
C -0.9358 -2.1884 -1.7851
C -0.5304 -1.3828 4.3502
H -0.5967 -3.2534 -5.0883
H -1.1072 -4.0070 -2.8852
H -1.8208 -0.3292 -2.4593
H -1.9498 -0.8516 2.8043
H 1.4279 -0.4576 1.6409
H 1.0641 2.3018 -0.7754
H -1.2781 -2.0062 4.8363
C -0.8132 0.4963 0.4655

## N[C@@]1(N(C#C[C@H]2CCNCCO2)c2cc[nH]c2)CCCN1, C15H23N5O

Rotational constants (GHz): 0.490, 0.174, 0.151

44
C15H23N5O
H 2.6841 3.1523 -0.2210
C 1.6191 -1.7365 2.1684
H 4.1831 0.5652 -0.5318
H -0.7715 0.2799 -3.3004
H -2.7801 -0.2724 -0.4530
O -2.3661 0.7344 -2.2213
C -1.5806 -1.5851 -2.5963
H -2.9045 -2.8043 -3.7603
C 0.0966 -1.3411 3.7648
C 0.9959 -0.5495 1.8671
H -0.6167 0.5648 2.9403
C -1.2272 -0.1027 -2.3864
H 4.8030 1.4387 2.1376
H 4.8083 2.1540 -0.1190
H -3.6887 1.2091 -0.7658
H 2.3476 1.2705 2.8951
H 2.3903 -2.2702 1.6429
H -0.7709 -2.0328 -3.1761
C 2.6325 2.0646 -0.2156
N 2.7205 1.6907 2.0532
C 0.0271 -0.2940 2.8809
H -3.9457 -2.4401 -1.6533
H -1.5893 -2.0999 -1.6329
C 3.9511 1.0619 1.5746
H -0.0285 2.4596 0.5436
H -4.8242 0.1339 -2.6817
N 0.6252 2.4553 1.3183
H 3.9233 -0.0263 1.6831
C -0.2768 0.0321 -1.2797
C -2.9251 -1.8207 -3.2896
C -4.4237 -0.4788 -1.8710
H 1.3152 -3.0652 3.7756
C 0.4553 0.1077 -0.3183
C -3.2882 0.3066 -1.2308
H -0.4534 -1.5366 4.6674
H 0.9322 3.4059 1.4794
H -3.0775 -1.0861 -4.0825
H -5.2234 -0.6141 -1.1401
C 4.0071 1.4461 0.0808
N -4.0897 -1.7863 -2.4126
C 1.7745 1.6429 0.9790
N 1.0582 -2.2107 3.3211
H 2.1995 1.7344 -1.1570
N 1.3022 0.2429 0.7233